**Calculated reaction enthalpies from bond strengths (isolated molecules, 298.15 K, bond dissociation enthalpies in kJ/mol, ±3 kJ/mol)**

C=CCC(=O)OC(C=C)c1ccco1 + chlorine, ClCl → C=CC(Cl)C(=O)OC(C=C)c1ccco1 + hydrogen chloride, Cl: ΔH -108.0 kJ/mol
  broken: C-H in C=CCC(=O)OC(C=C)c1ccco1 349.4, Cl-Cl in chlorine, ClCl 242.0
  formed: C-Cl in C=CC(Cl)C(=O)OC(C=C)c1ccco1 268.3, H-Cl in hydrogen chloride, Cl 431.1

C=CCC(C=C)OC(=O)CC(C)=O + methane, C → acetone, CC(C)=O + C=CCC(C=C)OC(C)=O: ΔH 1.0 kJ/mol
  broken: C-C in C=CCC(C=C)OC(=O)CC(C)=O 328.6, C-H in methane, C 438.0
  formed: C-C in acetone, CC(C)=O 352.2, C-H in C=CCC(C=C)OC(C)=O 413.4

C=CCC(C=C)OC(=O)Cc1ccccc1 + hydrogen, [H][H] → C=CCC(C=C)OC=O + toluene, Cc1ccccc1: ΔH -9.6 kJ/mol
  broken: C-C in C=CCC(C=C)OC(=O)Cc1ccccc1 342.0, H-H in hydrogen, [H][H] 435.4
  formed: C-H in C=CCC(C=C)OC=O 412.3, C-H in toluene, Cc1ccccc1 374.7

C=CCCC(=O)OC(C=C)C(N)=O + chloromethane, CCl → acetamide, CC(N)=O + C=CCCC(=O)OC(Cl)C=C: ΔH -5.0 kJ/mol
  broken: C-C in C=CCCC(=O)OC(C=C)C(N)=O 296.7, C-Cl in chloromethane, CCl 349.7
  formed: C-C in acetamide, CC(N)=O 366.9, C-Cl in C=CCCC(=O)OC(Cl)C=C 284.5

C=CCOC(=O)CC#CC + hydrogen bromide, Br → C=CCBr + CC#CCC(=O)O: ΔH -19.2 kJ/mol
  broken: C-O in C=CCOC(=O)CC#CC 308.0, Br-H in hydrogen bromide, Br 364.7
  formed: C-Br in C=CCBr 234.9, O-H in CC#CCC(=O)O 457.0